Calculated bond strengths (isolated molecules, 298.15 K, some bonds left out, machine-learned potential, ±0.5 kcal/mol)

N#CC(N)(Br)CC(F)(F)F

bond	radicals formed	bond dissociation enthalpy (kcal/mol)
C-F	N#CC(N)(Br)C[C](F)F + fluorine atom ([F])	125.0
C-C	[C]#N + N[C](Br)CC(F)(F)F	105.1
N-H	N#CC([NH])(Br)CC(F)(F)F + hydrogen atom ([H])	104.3
C-N	N#C[C](Br)CC(F)(F)F + amino radical ([NH2])	78.3
C-C	N#C[C](N)Br + [CH2]C(F)(F)F	75.8
C-Br	N#C[C](N)CC(F)(F)F + bromine atom ([Br])	48.9

N#CC(N)(C#N)CCl

bond	radicals formed	bond dissociation enthalpy (kcal/mol)
N-H	N#CC([NH])(C#N)CCl + hydrogen atom ([H])	106.0
C-H	N#CC(N)(C#N)[CH]Cl + hydrogen atom ([H])	100.5
C-C	[C]#N + N#C[C](N)CCl	92.2
C-Cl	[CH2]C(N)(C#N)C#N + chlorine atom ([Cl])	84.7
C-N	N#C[C](C#N)CCl + amino radical ([NH2])	72.4
C-C	N#C[C](N)C#N + [CH2]Cl	63.0

N#CC(N)(C#N)Cc1ccccc1

bond	radicals formed	bond dissociation enthalpy (kcal/mol)
C-H	N#CC(N)(C#N)Cc1cc[c]cc1 + hydrogen atom ([H])	113.1
C-H	N#CC(N)(C#N)Cc1[c]cccc1 + hydrogen atom ([H])	113.1
C-H	N#CC(N)(C#N)Cc1c[c]ccc1 + hydrogen atom ([H])	113.0
C-C	[CH2]C(N)(C#N)C#N + phenyl radical ([c]1ccccc1)	107.3
N-H	N#CC([NH])(C#N)Cc1ccccc1 + hydrogen atom ([H])	105.0
C-C	[C]#N + N#C[C](N)Cc1ccccc1	95.4
C-H	N#CC(N)(C#N)[CH]c1ccccc1 + hydrogen atom ([H])	93.0
C-N	N#C[C](C#N)Cc1ccccc1 + amino radical ([NH2])	71.9
C-C	N#C[C](N)C#N + benzyl radical ([CH2]c1ccccc1)	56.5

N#CC(N)(C=O)CB(O)O

bond	radicals formed	bond dissociation enthalpy (kcal/mol)
B-O	N#CC(N)(C=O)C[B]O + hydroxyl radical ([OH])	152.9
O-H	N#CC(N)(C=O)CB([O])O + hydrogen atom ([H])	119.3
C-B	[CH2]C(N)(C#N)C=O + O[B]O	108.8
N-H	N#CC([NH])(C=O)CB(O)O + hydrogen atom ([H])	106.5
C-H	N#CC(N)([CH]B(O)O)C=O + hydrogen atom ([H])	96.9
C-H	N#CC(N)([C]=O)CB(O)O + hydrogen atom ([H])	92.5
C-C	[C]#N + N[C](C=O)CB(O)O	90.5
C-N	N#C[C](C=O)CB(O)O + amino radical ([NH2])	73.1
C-C	N#C[C](N)CB(O)O + formyl radical ([CH]=O)	66.1
C-C	N#C[C](N)C=O + [CH2]B(O)O	60.2